# Isomers, computed (isolated molecules, 298.15 K, machine-learned potential, ±1.2 kJ/mol)

## C6H7BrO3

isomer	relative enthalpy (kJ/mol)
O=C(O)CCC(=O)/C=C/Br	0
O=C(O)CCC(=O)/C=C\Br	11

## C12H20F2N2OS

isomer	relative enthalpy (kJ/mol)
C[C@]1(C(F)F)[C@H](/C=N\O)CNC[C@H]2CSCC[C@H]21	0
C[C@]1(C(F)F)[C@H](/C=N/O)CNC[C@H]2CSCC[C@H]21	14
C[C@]1(C(F)F)[C@H](/C=N/O)CNC[C@@H]2CSCC[C@H]21	5
C[C@]1(C(F)F)[C@H]2CCSC[C@@H]2CNC[C@H]1/C=N/O	12

## C14H21ClN2OSi

isomer	relative enthalpy (kJ/mol)
C[Si](C)(CCl)[C@H]1CCOC[C@@H]1/N=C\c1ccncc1	24
C[Si](C)(CCl)[C@H]1CCOC[C@H]1/N=C\c1ccncc1	31
C[Si](C)(CCl)[C@H]1CCOC[C@@H]1/N=C/c1ccncc1	0

## C15H21N3O4S

isomer	relative enthalpy (kJ/mol)
C=CN(OC(=O)OC)[C@]1(N(C)C(=O)c2ccc[nH]2)CC[C@H]1SC	0
C=CN(OC(=O)OC)[C@]1(N(C)C(=O)c2ccc[nH]2)CC[C@@H]1SC	16